# Bond dissociation enthalpies (computed, gas phase, 298.15 K, some bonds left out, ±2 kJ/mol)

## CSCC#CCSC

bond  radicals formed      bond dissociation enthalpy (kJ/mol)
C-S   [CH3] + CSCC#CC[S]   316
C-S   C[S] + [CH2]C#CCSC   257
C-C   [CH2]SC + [C]#CCSC   489
C-H   [CH2]SCC#CCSC + [H]  395
C-H   CS[CH]C#CCSC + [H]   344

## CC(C)(C)c1ccc2ccc(CN)nc2c1

bond  radicals formed                        bond dissociation enthalpy (kJ/mol)
C-C   [CH3] + C[C](C)c1ccc2ccc(CN)nc2c1      316
C-C   C[C](C)C + NCc1ccc2cc[c]cc2n1          414
C-C   CC(C)(C)c1ccc2cc[c]nc2c1 + [CH2]N      383
C-N   [CH2]c1ccc2ccc(C(C)(C)C)cc2n1 + [NH2]  313
C-H   [CH2]C(C)(C)c1ccc2ccc(CN)nc2c1 + [H]   429
C-H   CC(C)(C)c1[c]cc2ccc(CN)nc2c1 + [H]     467
C-H   CC(C)(C)c1c[c]c2ccc(CN)nc2c1 + [H]     471
C-H   CC(C)(C)c1ccc2[c]cc(CN)nc2c1 + [H]     469
C-H   CC(C)(C)c1ccc2c[c]c(CN)nc2c1 + [H]     472
C-H   CC(C)(C)c1ccc2ccc([CH]N)nc2c1 + [H]    318
N-H   CC(C)(C)c1ccc2ccc(C[NH])nc2c1 + [H]    417
C-H   CC(C)(C)c1[c]c2nc(CN)ccc2cc1 + [H]     475

## N#Cc1nccc(O)n1

bond  radicals formed         bond dissociation enthalpy (kJ/mol)
C-C   [C]#N + Oc1ccn[c]n1     523
C-O   N#Cc1n[c]ccn1 + [OH]    491
C-H   N#Cc1n[c]cc(O)n1 + [H]  457
C-H   N#Cc1nc[c]c(O)n1 + [H]  488
O-H   N#Cc1nccc([O])n1 + [H]  444

## O=C(O)c1cccnc1CO

bond  radicals formed             bond dissociation enthalpy (kJ/mol)
C-O   O=[C]c1cccnc1CO + [OH]      456
C-C   O=[C]O + OCc1[c]cccn1       440
C-C   O=C(O)c1[c]nccc1 + [CH2]O   408
C-O   [CH2]c1ncccc1C(=O)O + [OH]  356
O-H   [O]C(=O)c1cccnc1CO + [H]    460
C-H   O=C(O)c1[c]ccnc1CO + [H]    474
C-H   O=C(O)c1c[c]cnc1CO + [H]    479
C-H   O=C(O)c1cc[c]nc1CO + [H]    453
C-H   O=C(O)c1cccnc1[CH]O + [H]   326
O-H   [O]Cc1ncccc1C(=O)O + [H]    455

## O=C(O)C1CCC(SCc2ncon2)OC1

bond  radicals formed                     bond dissociation enthalpy (kJ/mol)
C-O   O=[C]C1CCC(SCc2ncon2)OC1 + [OH]     458
C-C   O=[C]O + [CH]1CCC(SCc2ncon2)OC1     385
C-S   O=C(O)C1CC[CH]OC1 + [S]Cc1ncon1     312
C-S   O=C(O)C1CCC([S])OC1 + [CH2]c1ncon1  277
C-C   [CH2]SC1CCC(C(=O)O)CO1 + [c]1ncon1  440
O-H   [O]C(=O)C1CCC(SCc2ncon2)OC1 + [H]   459
C-H   O=C(O)[C]1CCC(SCc2ncon2)OC1 + [H]   385
C-H   O=C(O)C1[CH]CC(SCc2ncon2)OC1 + [H]  418
C-H   O=C(O)C1CC[C](SCc2ncon2)OC1 + [H]   388
C-H   O=C(O)C1CCC(S[CH]c2ncon2)OC1 + [H]  362
C-H   O=C(O)C1CCC(SCc2n[c]on2)OC1 + [H]   497
C-H   O=C(O)C1[CH]OC(SCc2ncon2)CC1 + [H]  409

## COCC(=O)c1cccc(Cl)c1

bond  radicals formed                 bond dissociation enthalpy (kJ/mol)
C-O   [CH3] + [O]CC(=O)c1cccc(Cl)c1   351
C-O   C[O] + [CH2]C(=O)c1cccc(Cl)c1   324
C-C   [CH2]OC + O=[C]c1cccc(Cl)c1     330
C-C   COC[C]=O + Clc1c[c]ccc1         405
C-Cl  COCC(=O)c1c[c]ccc1 + [Cl]       404
C-H   [CH2]OCC(=O)c1cccc(Cl)c1 + [H]  405
C-H   CO[CH]C(=O)c1cccc(Cl)c1 + [H]   353
C-H   COCC(=O)c1[c]ccc(Cl)c1 + [H]    471
C-H   COCC(=O)c1c[c]cc(Cl)c1 + [H]    473
C-H   COCC(=O)c1cc[c]c(Cl)c1 + [H]    479
C-H   COCC(=O)c1[c]c(Cl)ccc1 + [H]    475